Bond lengths and angles (calculated, isolated molecules, atoms numbered as in the SMILES, hydrogens last)

O=C1NC(=O)[C@H](CCl)[C@@H]1Cl:

bond     length (Å)
O1=C2    1.199
C2-N3    1.385
N3-C4    1.384
C4=O5    1.202
C4-C6    1.525
C6-C7    1.509
C7-Cl8   1.781
C6-C9    1.529
C9-Cl10  1.783
C9-C2    1.529

angle       value (degrees)
O1-C2-N3    126.1
O1-C2-C9    127.6
N3-C2-C9    106.3
C2-N3-C4    114.4
N3-C4-O5    125.9
N3-C4-C6    106.6
O5-C4-C6    127.4
C4-C6-C7    112.6
C4-C6-C9    103.7
C7-C6-C9    118.7
C6-C7-Cl8   109.9
C6-C9-Cl10  112.8
C6-C9-C2    103.8
Cl10-C9-C2  106.1

NC(=O)C/N=C/c1ccco1:

bond     length (Å)
N1-C2    1.350
C2=O3    1.216
C2-C4    1.521
C4-N5    1.448
N5=C6    1.273
C6-C7    1.447
C7:C8    1.363
C8:C9    1.425
C9:C10   1.358
C10:O11  1.354
O11:C7   1.365

angle       value (degrees)
N1-C2-O3    124.2
N1-C2-C4    115.0
O3-C2-C4    120.7
C2-C4-N5    113.0
C4-N5-C6    116.7
N5-C6-C7    121.7
C6-C7-C8    134.1
C6-C7-O11   115.7
C8-C7-O11   110.2
C7-C8-C9    106.2
C8-C9-C10   106.1
C9-C10-O11  110.8
C10-O11-C7  106.7

CC(C)(C)[C@@H]1CCCc2oc(CCC[C@@H]3CCCCN3)nc21:

bond     length (Å)
C1-C2    1.527
C2-C3    1.530
C2-C4    1.530
C2-C5    1.555
C5-C6    1.547
C6-C7    1.534
C7-C8    1.532
C8-C9    1.478
C9:O10   1.371
O10:C11  1.359
C11-C12  1.488
C12-C13  1.530
C13-C14  1.528
C14-C15  1.523
C15-C16  1.525
C16-C17  1.524
C17-C18  1.524
C18-C19  1.519
C19-N20  1.459
C11:N21  1.292
N21:C22  1.400
C22-C5   1.496
C22:C9   1.349
N20-C15  1.458

angle      value (degrees)
C1-C2-C3   109.1
C1-C2-C4   108.6
C1-C2-C5   112.8
C3-C2-C4   107.6
C3-C2-C5   109.2
C4-C2-C5   109.4
C2-C5-C6   115.7
C2-C5-C22  115.2
C6-C5-C22  106.8
C5-C6-C7   115.5
C6-C7-C8   112.3
C7-C8-C9   106.8
C8-C9-O10  122.5
C8-C9-C22  128.9